# Computed proton affinities of O=CCNS(=O)(=O)CS (gas phase, 298.15 K, ±2 kJ/mol)

ion formed,atom,proton affinity (kJ/mol)
O=CCNS(=O)(=[OH+])CS,O,828.3
O=CCNS(=O)(=O)C[SH2+],S,782.5